## Conformers (calculated, isolated molecules, atoms numbered as in the SMILES, hydrogens last, machine-learned potential, ±0.1 kcal/mol)

### CC(=O)N[C@@]12CCN[C@@H]1[C@@H](COc1ccccc1)S[C@H](B(O)O)C2

conformer: shape | energy above the lowest (kcal/mol)
1: C1-C2-N4-C5 169°; C2-N4-C5-C6 58°; C9-C10-C11-O12 -173°; C10-C11-O12-C13 -179°; C11-O12-C13-C14 -3° | 0.00
2: C1-C2-N4-C5 174°; C2-N4-C5-C6 64°; C9-C10-C11-O12 65°; C10-C11-O12-C13 -179°; C11-O12-C13-C14 1° | 0.80
3: C1-C2-N4-C5 177°; C2-N4-C5-C6 64°; C9-C10-C11-O12 -164°; C10-C11-O12-C13 73°; C11-O12-C13-C14 10°; N4 on C5 equatorial; C6 on C5 axial; N8 on C9 equatorial; C11 on C10 equatorial; B21 on C20 axial | 1.44
4: C1-C2-N4-C5 171°; C2-N4-C5-C6 64°; C9-C10-C11-O12 -175°; C10-C11-O12-C13 72°; C11-O12-C13-C14 -173° | 3.73
5: C1-C2-N4-C5 171°; C2-N4-C5-C6 62°; C9-C10-C11-O12 -64°; C10-C11-O12-C13 92°; C11-O12-C13-C14 -166° | 7.05

### CC(=O)N[C@@]12CCN[C@@H]1[C@H](COc1ccccc1)S[C@H](B(O)O)C2

1: C1-C2-N4-C5 178°; C2-N4-C5-C6 58°; C9-C10-C11-O12 49°; C10-C11-O12-C13 70°; C11-O12-C13-C14 -167°; N4 on C5 axial; C6 on C5 equatorial; N8 on C9 axial; C11 on C10 equatorial; B21 on C20 equatorial | 0.00
2: C1-C2-N4-C5 -178°; C2-N4-C5-C6 57°; C9-C10-C11-O12 46°; C10-C11-O12-C13 68°; C11-O12-C13-C14 16°; N4 on C5 axial; C6 on C5 equatorial; N8 on C9 axial; C11 on C10 equatorial; B21 on C20 equatorial | 0.23
3: C1-C2-N4-C5 -175°; C2-N4-C5-C6 -169°; C9-C10-C11-O12 172°; C10-C11-O12-C13 178°; C11-O12-C13-C14 1° | 0.38
4: C1-C2-N4-C5 -180°; C2-N4-C5-C6 58°; C9-C10-C11-O12 55°; C10-C11-O12-C13 -179°; C11-O12-C13-C14 180°; N4 on C5 axial; C6 on C5 equatorial; N8 on C9 axial; C11 on C10 equatorial; B21 on C20 equatorial | 4.77
5: C1-C2-N4-C5 178°; C2-N4-C5-C6 59°; C9-C10-C11-O12 54°; C10-C11-O12-C13 -177°; C11-O12-C13-C14 179°; N4 on C5 axial; C6 on C5 equatorial; N8 on C9 axial; C11 on C10 equatorial; B21 on C20 equatorial | 4.79

### C=Cc1cccc(CSC)c1

1: C1-C2-C3-C4 177°; C6-C7-C8-S9 65°; C7-C8-S9-C10 61° | 0.00
2: C1-C2-C3-C4 -1°; C6-C7-C8-S9 -114°; C7-C8-S9-C10 61° | 0.06
3: C1-C2-C3-C4 166°; C6-C7-C8-S9 -114°; C7-C8-S9-C10 60° | 0.12

### C#CCC(=O)C(=O)c1ccncc1

1: C2-C3-C4-O5 -121°; C3-C4-C6-O7 40°; C4-C6-C8-C9 -172° | 0.00
2: C2-C3-C4-O5 -124°; C3-C4-C6-O7 43°; C4-C6-C8-C9 -174° | 0.01
3: C2-C3-C4-O5 -4°; C3-C4-C6-O7 25°; C4-C6-C8-C9 -166° | 0.65

### C[C@@H](CC(F)(F)F)C(F)(F)F

1: C1-C2-C3-C4 -67°; C2-C3-C4-F5 -171°; C1-C2-C8-F9 -63° | 0.00
2: C1-C2-C3-C4 -169°; C2-C3-C4-F5 -79°; C1-C2-C8-F9 169° | 2.28
3: C1-C2-C3-C4 64°; C2-C3-C4-F5 68°; C1-C2-C8-F9 66° | 3.06

### C=CN(C(=O)Nc1cnc(C(C)(C)C)s1)c1nnsn1

1: C1-C2-N3-C4 -178°; C2-N3-C4-O5 5°; N3-C4-N6-C7 -178°; C4-N6-C7-C8 176°; N9-C10-C11-C12 33°; hydrogen bond N6-H···N17 1.81 Å | 0.00
2: C1-C2-N3-C4 38°; C2-N3-C4-O5 -4°; N3-C4-N6-C7 179°; C4-N6-C7-C8 -180°; N9-C10-C11-C12 -55°; hydrogen bond N6-H···N17 1.83 Å | 0.50
3: C1-C2-N3-C4 155°; C2-N3-C4-O5 7°; N3-C4-N6-C7 -179°; C4-N6-C7-C8 -177°; N9-C10-C11-C12 -156°; hydrogen bond N6-H···N20 1.89 Å | 0.74
4: C1-C2-N3-C4 -156°; C2-N3-C4-O5 -7°; N3-C4-N6-C7 179°; C4-N6-C7-C8 -1°; N9-C10-C11-C12 7°; hydrogen bond N6-H···N20 1.87 Å | 2.02
5: C1-C2-N3-C4 39°; C2-N3-C4-O5 -5°; N3-C4-N6-C7 179°; C4-N6-C7-C8 -1°; N9-C10-C11-C12 150°; hydrogen bond N6-H···N20 1.84 Å | 2.18